**Computed conformers (gas phase, atoms numbered as in the SMILES, hydrogens last, from a machine-learned potential, ±0.1 kcal/mol)**

**C[S@](=O)CC[Si](C)(C)C**

| conformer | shape | ΔE (kcal/mol) |
| --- | --- | --- |
| 1 | C1-S2-C4-C5 174°; S2-C4-C5-Si6 -176°; C4-C5-Si6-C7 62° | 0.00 |
| 2 | C1-S2-C4-C5 66°; S2-C4-C5-Si6 165°; C4-C5-Si6-C7 62° | 0.34 |
| 3 | C1-S2-C4-C5 -178°; S2-C4-C5-Si6 -68°; C4-C5-Si6-C7 -35° | 0.56 |
| 4 | C1-S2-C4-C5 -71°; S2-C4-C5-Si6 -174°; C4-C5-Si6-C7 -63° | 0.61 |
| 5 | C1-S2-C4-C5 55°; S2-C4-C5-Si6 62°; C4-C5-Si6-C7 153° | 0.99 |

**COc1c([C@H](N)C#CC2CCCCC2)ccn1[C@H](O)C(=O)O**

| conformer | shape | ΔE (kcal/mol) |
| --- | --- | --- |
| 1 | C1-O2-C3-C4 -97°; C3-C4-C5-N6 154°; C4-C5-N6-H27 -179°; C16-N17-C18-O19 82°; N17-C18-O19-H43 -91°; C8 on C9 axial; hydrogen bond O19-H···O21 2.19 Å | 0.00 |
| 2 | C1-O2-C3-C4 -47°; C3-C4-C5-N6 -48°; C4-C5-N6-H27 -56°; C16-N17-C18-O19 -108°; N17-C18-O19-H43 -70°; C8 on C9 equatorial | 0.58 |
| 3 | C1-O2-C3-C4 -62°; C3-C4-C5-N6 81°; C4-C5-N6-H27 173°; C16-N17-C18-O19 -103°; N17-C18-O19-H43 -69°; C8 on C9 equatorial | 0.81 |
| 4 | C1-O2-C3-C4 -68°; C3-C4-C5-N6 -144°; C4-C5-N6-H27 -178°; C16-N17-C18-O19 -110°; N17-C18-O19-H43 -47°; C8 on C9 equatorial; hydrogen bond O22-H···O19 1.98 Å | 0.86 |
| 5 | C1-O2-C3-C4 77°; C3-C4-C5-N6 -80°; C4-C5-N6-H27 -58°; C16-N17-C18-O19 -109°; N17-C18-O19-H43 -104°; C8 on C9 equatorial | 1.55 |

**COc1c([C@H](N)C#CC2CCCCC2)ccn1[C@@H](O)C(=O)O**

| conformer | shape | ΔE (kcal/mol) |
| --- | --- | --- |
| 1 | C1-O2-C3-C4 -87°; C3-C4-C5-N6 -68°; C4-C5-N6-H27 51°; C16-N17-C18-O19 102°; N17-C18-O19-H43 129°; C8 on C9 equatorial; hydrogen bond O19-H···O21 2.02 Å | 0.00 |
| 2 | C1-O2-C3-C4 -85°; C3-C4-C5-N6 5°; C4-C5-N6-H27 -58°; C16-N17-C18-O19 -64°; N17-C18-O19-H43 95°; C8 on C9 equatorial; hydrogen bond O19-H···O21 2.15 Å | 0.26 |
| 3 | C1-O2-C3-C4 -86°; C3-C4-C5-N6 5°; C4-C5-N6-H27 -59°; C16-N17-C18-O19 107°; N17-C18-O19-H43 135°; C8 on C9 axial; hydrogen bond O19-H···O21 2.03 Å | 1.01 |
| 4 | C1-O2-C3-C4 71°; C3-C4-C5-N6 158°; C4-C5-N6-H27 57°; C16-N17-C18-O19 -80°; N17-C18-O19-H43 91°; C8 on C9 axial; hydrogen bond O19-H···O21 2.19 Å | 1.15 |
| 5 | C1-O2-C3-C4 -75°; C3-C4-C5-N6 -142°; C4-C5-N6-H27 180°; C16-N17-C18-O19 108°; N17-C18-O19-H43 107°; C8 on C9 axial | 2.68 |

**O=C(O)CC(O)(O)c1ccc([N+](=O)[O-])cc1**

| conformer | shape | ΔE (kcal/mol) |
| --- | --- | --- |
| 1 | O1-C2-O3-H17 0°; O1-C2-C4-C5 -40°; C2-C4-C5-O6 58°; C4-C5-O6-H20 -46°; C4-C5-O7-H21 171°; hydrogen bond O6-H···O1 1.91 Å | 0.00 |
| 2 | O1-C2-O3-H17 0°; O1-C2-C4-C5 0°; C2-C4-C5-O6 62°; C4-C5-O6-H20 -61°; C4-C5-O7-H21 61°; hydrogen bond O6-H···O1 2.18 Å; hydrogen bond O7-H···O1 2.16 Å | 1.79 |
| 3 | O1-C2-O3-H17 -3°; O1-C2-C4-C5 127°; C2-C4-C5-O6 -51°; C4-C5-O6-H20 177°; C4-C5-O7-H21 -50° | 2.34 |
| 4 | O1-C2-O3-H17 -1°; O1-C2-C4-C5 -34°; C2-C4-C5-O6 59°; C4-C5-O6-H20 -43°; C4-C5-O7-H21 -172°; hydrogen bond O6-H···O1 1.93 Å | 2.79 |